# Bonds broken and formed (calculated, gas phase, 298.15 K, bond dissociation enthalpies in kcal/mol, machine-learned potential, ±0.5 kcal/mol)

C#COc1nnon1 + hydrogen fluoride (F) → Fc1nnon1 + hydroxyacetylene (C#CO): ΔH 2.9 kcal/mol
  broken: C-O in C#COc1nnon1 69.1, F-H in hydrogen fluoride (F) 136.3
  formed: C-F in Fc1nnon1 130.4, O-H in hydroxyacetylene (C#CO) 72.1